**Calculated conformers (isolated molecules, atoms numbered as in the SMILES, hydrogens last, ±0.4 kJ/mol)**

**CC(C)c1cnc(Oc2ccoc2)cn1**

conformer,shape,relative energy (kJ/mol)
1,C1-C2-C4-C5 -118°; N6-C7-O8-C9 0°; C7-O8-C9-C10 -180°,0.0
2,C1-C2-C4-C5 -111°; N6-C7-O8-C9 -1°; C7-O8-C9-C10 -179°,2.9
3,C1-C2-C4-C5 117°; N6-C7-O8-C9 -4°; C7-O8-C9-C10 -63°,5.2
4,C1-C2-C4-C5 -65°; N6-C7-O8-C9 1°; C7-O8-C9-C10 178°,5.4

**CC(C)c1cnc(S(C)(=O)=O)n1CN**

conformer,shape,relative energy (kJ/mol)
1,C1-C2-C4-C5 -23°; N6-C7-S8-C9 0°; C7-N12-C13-N14 80°; N12-C13-N14-H28 58°; hydrogen bond N14-H···O11 2.28 Å,0.0
2,C1-C2-C4-C5 124°; N6-C7-S8-C9 -2°; C7-N12-C13-N14 -80°; N12-C13-N14-H28 65°; hydrogen bond N14-H···O10 2.25 Å,4.8
3,C1-C2-C4-C5 -21°; N6-C7-S8-C9 -11°; C7-N12-C13-N14 -87°; N12-C13-N14-H28 -165°; hydrogen bond N14-H···O10 2.26 Å,4.8
4,C1-C2-C4-C5 -100°; N6-C7-S8-C9 -5°; C7-N12-C13-N14 -89°; N12-C13-N14-H28 76°,5.1